## Bond strengths (computed, gas phase, 298.15 K, ±0.5 kcal/mol)

### C=CC=C(O)CSC

bond: radicals formed | bond dissociation enthalpy (kcal/mol)
C-S: [CH2]C(O)=CC=C + C[S] | 57.0
C-S: C=CC=C(O)C[S] + methyl radical, [CH3] | 75.7
O-H: C=CC=C([O])CSC + hydrogen atom, [H] | 76.8
C-H: C=CC=C(O)[CH]SC + hydrogen atom, [H] | 79.8
C-H: [CH2]SCC(O)=CC=C + hydrogen atom, [H] | 95.1
C-C: C=CC=[C]O + [CH2]SC | 97.5
C-H: C=[C]C=C(O)CSC + hydrogen atom, [H] | 101.4
C-H: C=C[C]=C(O)CSC + hydrogen atom, [H] | 107.0
C-H: [CH]=CC=C(O)CSC + hydrogen atom, [H] | 111.6
C-O: C=CC=[C]CSC + hydroxyl radical, [OH] | 112.5
C-C: vinyl radical, [CH]=C + [CH]=C(O)CSC | 119.8

### NCCOC(=O)c1cccc([N+](=O)[O-])c1

C-N: NCCOC(=O)c1c[c]ccc1 + O=[N+][O-] | 73.1
C-C: [CH2]N + [CH2]OC(=O)c1cccc([N+](=O)[O-])c1 | 83.3
C-N: amino radical, [NH2] + [CH2]COC(=O)c1cccc([N+](=O)[O-])c1 | 87.2
C-H: N[CH]COC(=O)c1cccc([N+](=O)[O-])c1 + hydrogen atom, [H] | 91.3
C-O: [CH2]CN + [O]C(=O)c1cccc([N+](=O)[O-])c1 | 92.3
C-H: NC[CH]OC(=O)c1cccc([N+](=O)[O-])c1 + hydrogen atom, [H] | 98.6
N-H: [NH]CCOC(=O)c1cccc([N+](=O)[O-])c1 + hydrogen atom, [H] | 101.0
C-O: NCC[O] + O=[C]c1cccc([N+](=O)[O-])c1 | 101.7
C-C: NCCO[C]=O + O=[N+]([O-])c1c[c]ccc1 | 107.5
C-H: NCCOC(=O)c1c[c]cc([N+](=O)[O-])c1 + hydrogen atom, [H] | 113.8
C-H: NCCOC(=O)c1[c]ccc([N+](=O)[O-])c1 + hydrogen atom, [H] | 114.8
C-H: NCCOC(=O)c1cc[c]c([N+](=O)[O-])c1 + hydrogen atom, [H] | 115.7
C-H: NCCOC(=O)c1[c]c([N+](=O)[O-])ccc1 + hydrogen atom, [H] | 116.2

### NCc1cocc1-c1ccccc1

C-N: amino radical, [NH2] + [CH2]c1cocc1-c1ccccc1 | 74.6
C-H: N[CH]c1cocc1-c1ccccc1 + hydrogen atom, [H] | 82.9
N-H: [NH]Cc1cocc1-c1ccccc1 + hydrogen atom, [H] | 100.8
C-C: [CH2]N + [c]1cocc1-c1ccccc1 | 102.5
C-H: NCc1cocc1-c1[c]cccc1 + hydrogen atom, [H] | 112.2
C-H: NCc1cocc1-c1c[c]ccc1 + hydrogen atom, [H] | 112.3
C-H: NCc1cocc1-c1cc[c]cc1 + hydrogen atom, [H] | 112.7
C-H: NCc1[c]occ1-c1ccccc1 + hydrogen atom, [H] | 119.4
C-H: NCc1co[c]c1-c1ccccc1 + hydrogen atom, [H] | 119.7
C-C: NCc1[c]coc1 + phenyl radical, [c]1ccccc1 | 125.2

### O=CC1CCC(O)C1

C-C: formyl radical, [CH]=O + OC1C[CH]CC1 | 81.7
C-H: O=C[C]1CCC(O)C1 + hydrogen atom, [H] | 86.6
C-H: O=[C]C1CCC(O)C1 + hydrogen atom, [H] | 89.9
C-O: O=CC1C[CH]CC1 + hydroxyl radical, [OH] | 94.4
C-H: O=CC1CC[C](O)C1 + hydrogen atom, [H] | 95.1
C-H: O=CC1[CH]CC(O)C1 + hydrogen atom, [H] | 96.2
C-H: O=CC1C[CH]C(O)C1 + hydrogen atom, [H] | 97.4
C-H: O=CC1[CH]C(O)CC1 + hydrogen atom, [H] | 99.1
O-H: [O]C1CCC(C=O)C1 + hydrogen atom, [H] | 105.5

### Cc1ccc(C=CC[SiH3])cc1

C-Si: [CH2]C=Cc1ccc(C)cc1 + [SiH3] | 67.6
C-H: Cc1ccc(C=C[CH][SiH3])cc1 + hydrogen atom, [H] | 80.5
C-H: [CH2]c1ccc(C=CC[SiH3])cc1 + hydrogen atom, [H] | 87.8
Si-H: Cc1ccc(C=CC[SiH2])cc1 + hydrogen atom, [H] | 91.8
C-C: [CH]=Cc1ccc(C)cc1 + [CH2][SiH3] | 99.1
C-C: methyl radical, [CH3] + [SiH3]CC=Cc1cc[c]cc1 | 103.4
C-H: Cc1ccc([C]=CC[SiH3])cc1 + hydrogen atom, [H] | 104.1
C-H: Cc1ccc(C=[C]C[SiH3])cc1 + hydrogen atom, [H] | 106.8
C-H: Cc1c[c]c(C=CC[SiH3])cc1 + hydrogen atom, [H] | 111.6
C-H: Cc1[c]cc(C=CC[SiH3])cc1 + hydrogen atom, [H] | 112.3
C-C: Cc1cc[c]cc1 + [CH]=CC[SiH3] | 117.1

### COC(=O)CNC(=O)NCO

C-H: COC(=O)[CH]NC(=O)NCO + hydrogen atom, [H] | 84.0
C-C: CO[C]=O + [CH2]NC(=O)NCO | 87.7
C-N: [CH2]C(=O)OC + [NH]C(=O)NCO | 88.6
C-O: methyl radical, [CH3] + [O]C(=O)CNC(=O)NCO | 89.7
C-O: [CH2]NC(=O)NCC(=O)OC + hydroxyl radical, [OH] | 94.3
C-N: COC(=O)CNC([NH])=O + [CH2]O | 94.6
C-H: COC(=O)CNC(=O)N[CH]O + hydrogen atom, [H] | 94.8
C-N: COC(=O)C[NH] + O=[C]NCO | 97.0
C-N: COC(=O)CN[C]=O + [NH]CO | 97.0
C-H: [CH2]OC(=O)CNC(=O)NCO + hydrogen atom, [H] | 100.0
C-O: methoxy radical, C[O] + O=[C]CNC(=O)NCO | 101.5
N-H: COC(=O)CNC(=O)[N]CO + hydrogen atom, [H] | 104.8
N-H: COC(=O)C[N]C(=O)NCO + hydrogen atom, [H] | 105.9
O-H: COC(=O)CNC(=O)NC[O] + hydrogen atom, [H] | 108.0

### C=Cc1ccc(C(C)(C)C)[nH]1

C-C: C=Cc1ccc([C](C)C)[nH]1 + methyl radical, [CH3] | 72.2
N-H: C=CC1=CC=C(C(C)(C)C)[N]1 + hydrogen atom, [H] | 86.0
C-H: [CH2]C(C)(C)c1ccc(C=C)[nH]1 + hydrogen atom, [H] | 101.9
C-H: C=[C]c1ccc(C(C)(C)C)[nH]1 + hydrogen atom, [H] | 103.7
C-C: C=Cc1cc[c][nH]1 + tert-butyl radical, C[C](C)C | 107.6
C-H: [CH]=Cc1ccc(C(C)(C)C)[nH]1 + hydrogen atom, [H] | 110.8
C-H: C=Cc1c[c]c(C(C)(C)C)[nH]1 + hydrogen atom, [H] | 119.0
C-H: C=Cc1[c]cc(C(C)(C)C)[nH]1 + hydrogen atom, [H] | 119.3
C-C: vinyl radical, [CH]=C + CC(C)(C)c1cc[c][nH]1 | 125.3